Computed bond lengths and angles (gas phase, atoms numbered as in the SMILES, hydrogens last)

FC(F)(F)Oc1nnc[nH]1

| bond | length (Å) |
| --- | --- |
| F1-C2 | 1.319 |
| C2-F3 | 1.319 |
| C2-F4 | 1.319 |
| C2-O5 | 1.372 |
| O5-C6 | 1.354 |
| C6:N7 | 1.292 |
| N7:N8 | 1.394 |
| N8:C9 | 1.301 |
| C9:N10 | 1.369 |
| N10:C6 | 1.353 |
| C9-H11 | 1.075 |
| N10-H12 | 1.003 |

| angle | value (degrees) |
| --- | --- |
| F1-C2-F3 | 109.0 |
| F1-C2-F4 | 109.1 |
| F1-C2-O5 | 112.0 |
| F3-C2-F4 | 109.0 |
| F3-C2-O5 | 105.8 |
| F4-C2-O5 | 111.9 |
| C2-O5-C6 | 117.8 |
| O5-C6-N7 | 129.5 |
| O5-C6-N10 | 117.8 |
| N7-C6-N10 | 112.7 |
| C6-N7-N8 | 105.8 |
| N7-N8-C9 | 107.5 |
| N8-C9-N10 | 110.7 |
| C9-N10-C6 | 103.4 |

FC(F)(F)Oc1nnccc1Cc1cccc2ccsc12

| bond | length (Å) |
| --- | --- |
| F1-C2 | 1.321 |
| C2-F3 | 1.322 |
| C2-F4 | 1.325 |
| C2-O5 | 1.365 |
| O5-C6 | 1.376 |
| C6:N7 | 1.308 |
| N7:N8 | 1.340 |
| N8:C9 | 1.322 |
| C9:C10 | 1.400 |
| C10:C11 | 1.373 |
| C11-C12 | 1.508 |
| C12-C13 | 1.500 |
| C13:C14 | 1.386 |
| C14:C15 | 1.404 |
| C15:C16 | 1.381 |
| C16:C17 | 1.403 |
| C17:C18 | 1.435 |
| C18:C19 | 1.356 |
| C19:S20 | 1.728 |
| S20:C21 | 1.733 |
| C11:C6 | 1.405 |
| C21:C13 | 1.402 |
| C21:C17 | 1.407 |
| C9-H22 | 1.081 |
| C10-H23 | 1.081 |
| C12-H24 | 1.093 |
| C12-H25 | 1.091 |
| C14-H26 | 1.082 |
| C15-H27 | 1.081 |
| C16-H28 | 1.081 |
| C18-H29 | 1.079 |
| C19-H30 | 1.077 |

| angle | value (degrees) |
| --- | --- |
| F1-C2-F3 | 109.1 |
| F1-C2-F4 | 108.3 |
| F1-C2-O5 | 112.7 |
| F3-C2-F4 | 108.3 |
| F3-C2-O5 | 112.5 |
| F4-C2-O5 | 105.8 |
| C2-O5-C6 | 120.3 |
| O5-C6-N7 | 119.2 |
| O5-C6-C11 | 114.5 |
| N7-C6-C11 | 126.3 |
| C6-N7-N8 | 119.1 |
| N7-N8-C9 | 118.5 |
| N8-C9-C10 | 124.0 |
| C9-C10-C11 | 118.3 |

FC(F)(F)Oc1nnnc2cnnnc12

| bond | length (Å) |
| --- | --- |
| F1-C2 | 1.315 |
| C2-F3 | 1.318 |
| C2-F4 | 1.318 |
| C2-O5 | 1.383 |
| O5-C6 | 1.344 |
| C6:N7 | 1.299 |
| N7:N8 | 1.372 |
| N8:N9 | 1.282 |
| N9:C10 | 1.369 |
| C10:C11 | 1.408 |
| C11:N12 | 1.310 |
| N12:N13 | 1.370 |
| N13:N14 | 1.289 |
| N14:C15 | 1.361 |
| C15:C6 | 1.419 |
| C15:C10 | 1.376 |
| C11-H16 | 1.082 |

| angle | value (degrees) |
| --- | --- |
| F1-C2-F3 | 109.1 |
| F1-C2-F4 | 109.1 |
| F1-C2-O5 | 105.6 |
| F3-C2-F4 | 109.5 |
| F3-C2-O5 | 111.7 |
| F4-C2-O5 | 111.7 |
| C2-O5-C6 | 119.8 |
| O5-C6-N7 | 121.6 |
| O5-C6-C15 | 116.6 |
| N7-C6-C15 | 121.8 |
| C6-N7-N8 | 120.2 |
| N7-N8-N9 | 122.1 |
| N8-N9-C10 | 118.8 |
| N9-C10-C11 | 121.8 |

FC(F)(F)Oc1nnncc1NO/C=N/[C@@]12CCNC[C@H]1OCS2

| bond | length (Å) |
| --- | --- |
| F1-C2 | 1.318 |
| C2-F3 | 1.318 |
| C2-F4 | 1.322 |
| C2-O5 | 1.374 |
| O5-C6 | 1.367 |
| C6:N7 | 1.307 |
| N7:N8 | 1.337 |
| N8:N9 | 1.307 |
| N9:C10 | 1.342 |
| C10:C11 | 1.378 |
| C11-N12 | 1.391 |
| N12-O13 | 1.414 |
| O13-C14 | 1.366 |
| C14=N15 | 1.254 |
| N15-C16 | 1.453 |
| C16-C17 | 1.524 |
| C17-C18 | 1.539 |
| C18-N19 | 1.461 |
| N19-C20 | 1.461 |
| C20-C21 | 1.514 |
| C21-O22 | 1.411 |
| O22-C23 | 1.407 |
| C23-S24 | 1.856 |
| C11:C6 | 1.395 |
| C21-C16 | 1.536 |
| S24-C16 | 1.827 |
| C10-H25 | 1.079 |
| N12-H26 | 1.016 |
| C14-H27 | 1.086 |
| C17-H28 | 1.091 |
| C17-H29 | 1.091 |
| C18-H30 | 1.089 |
| C18-H31 | 1.089 |
| N19-H32 | 1.012 |
| C20-H33 | 1.089 |
| C20-H34 | 1.088 |
| C21-H35 | 1.099 |
| C23-H36 | 1.086 |
| C23-H37 | 1.091 |

| angle | value (degrees) |
| --- | --- |
| F1-C2-F3 | 109.4 |
| F1-C2-F4 | 108.8 |
| F1-C2-O5 | 112.1 |
| F3-C2-F4 | 108.7 |
| F3-C2-O5 | 112.1 |
| F4-C2-O5 | 105.5 |
| C2-O5-C6 | 120.0 |
| O5-C6-N7 | 121.0 |
| O5-C6-C11 | 115.3 |
| N7-C6-C11 | 123.7 |
| C6-N7-N8 | 119.6 |
| N7-N8-N9 | 120.5 |
| N8-N9-C10 | 120.7 |
| N9-C10-C11 | 122.1 |

FC(F)(F)Oc1nnncc1NO/C=N\[C@@]12CCNC[C@H]1OCS2

| bond | length (Å) |
| --- | --- |
| F1-C2 | 1.318 |
| C2-F3 | 1.319 |
| C2-F4 | 1.321 |
| C2-O5 | 1.374 |
| O5-C6 | 1.368 |
| C6:N7 | 1.306 |
| N7:N8 | 1.339 |
| N8:N9 | 1.306 |
| N9:C10 | 1.344 |
| C10:C11 | 1.379 |
| C11-N12 | 1.392 |
| N12-O13 | 1.415 |
| O13-C14 | 1.383 |
| C14=N15 | 1.252 |
| N15-C16 | 1.458 |
| C16-C17 | 1.527 |
| C17-C18 | 1.530 |
| C18-N19 | 1.462 |
| N19-C20 | 1.466 |
| C20-C21 | 1.509 |
| C21-O22 | 1.408 |
| O22-C23 | 1.403 |
| C23-S24 | 1.856 |
| C11:C6 | 1.394 |
| C21-C16 | 1.533 |
| S24-C16 | 1.825 |
| C10-H25 | 1.081 |
| N12-H26 | 1.012 |
| C14-H27 | 1.084 |
| C17-H28 | 1.090 |
| C17-H29 | 1.089 |
| C18-H30 | 1.098 |
| C18-H31 | 1.089 |
| N19-H32 | 1.010 |
| C20-H33 | 1.089 |
| C20-H34 | 1.094 |
| C21-H35 | 1.097 |
| C23-H36 | 1.091 |
| C23-H37 | 1.085 |

| angle | value (degrees) |
| --- | --- |
| F1-C2-F3 | 109.4 |
| F1-C2-F4 | 108.8 |
| F1-C2-O5 | 112.0 |
| F3-C2-F4 | 108.7 |
| F3-C2-O5 | 112.1 |
| F4-C2-O5 | 105.6 |
| C2-O5-C6 | 119.9 |
| O5-C6-N7 | 121.2 |
| O5-C6-C11 | 115.2 |
| N7-C6-C11 | 123.6 |
| C6-N7-N8 | 119.6 |
| N7-N8-N9 | 120.6 |
| N8-N9-C10 | 120.9 |
| N9-C10-C11 | 121.6 |